## Calculated proton affinity by substituent (gas phase, 298.15 K, ±0.6 kcal/mol)

substituent,molecule,product,proton affinity (kcal/mol)
hydroxy,CC(=O)Nc1cccc(S(=O)(=O)NCO)c1,CC(=O)Nc1cccc(S(=O)(=[OH+])NCO)c1,199.2
fluoro,CC(=O)Nc1cccc(S(=O)(=O)NCF)c1,CC(=O)Nc1cccc(S(=O)(=[OH+])NCF)c1,195.9
cyano,CC(=O)Nc1cccc(S(=O)(=O)NCC#N)c1,CC(=O)Nc1cccc(S(=O)(=[OH+])NCC#N)c1,195.6
hydroxymethyl,CC(=O)Nc1cccc(S(=O)(=O)NCCO)c1,CC(=O)Nc1cccc(S(=O)(=[OH+])NCCO)c1,213.1
isopropyl,CC(=O)Nc1cccc(S(=O)(=O)NCC(C)C)c1,CC(=O)Nc1cccc(S(=O)(=[OH+])NCC(C)C)c1,205.3
methylthio,CSCNS(=O)(=O)c1cccc(NC(C)=O)c1,CSCNS(=O)(=[OH+])c1cccc(NC(C)=O)c1,202.3
ethynyl,C#CCNS(=O)(=O)c1cccc(NC(C)=O)c1,C#CCNS(=O)(=[OH+])c1cccc(NC(C)=O)c1,201.2
acetyl,CC(=O)CNS(=O)(=O)c1cccc(NC(C)=O)c1,CC(=O)CNS(=O)(=[OH+])c1cccc(NC(C)=O)c1,207.5